## Vibrations (computed, isolated molecules, harmonic)

### O=C[C@@H]1C[C@@H](NC(=O)n2ncnn2)C[C@@H]2CSC[C@H](S)N[C@H]21, C12H18N6O2S2

Harmonic vibrations (cm^-1): 20, 21, 31, 37, 54, 66, 89, 104, 134, 149, 164, 186, 196, 228, 246, 263, 270, 292, 308, 312, 335, 343, 378, 424, 430, 463, 480, 503, 505, 523, 537, 576, 654, 680, 707, 713, 715, 759, 768, 791, 820, 847, 858, 869, 905, 905, 912, 931, 951, 969, 1010, 1011, 1027, 1032, 1042, 1070, 1110, 1125, 1133, 1136, 1140, 1158, 1180, 1197, 1204, 1214, 1218, 1228, 1257, 1271, 1276, 1280, 1287, 1294, 1309, 1321, 1339, 1342, 1349, 1363, 1372, 1383, 1392, 1400, 1408, 1413, 1417, 1456, 1468, 1484, 1495, 1497, 1533, 1550, 1776, 1838, 2690, 2922, 2958, 3019, 3022, 3029, 3038, 3041, 3050, 3084, 3086, 3088, 3092, 3092, 3115, 3294, 3554, 3612
Zero-point energy: 198.7 kcal/mol
Entropy at 298.15 K (vibrations below 60 cm^-1 counted as 60): 630.9 J/(mol K)
Rotational constants (GHz): 0.408, 0.128, 0.116

### O=C[C@@H]1C[C@H](NC(=O)n2ncnn2)C[C@@H]2CSC[C@@H](S)N[C@@H]21, C12H18N6O2S2

Harmonic vibrations (cm^-1): 21, 25, 33, 50, 68, 73, 100, 132, 139, 152, 173, 175, 207, 217, 225, 249, 292, 308, 329, 339, 340, 393, 400, 429, 460, 462, 488, 529, 545, 586, 595, 617, 640, 682, 711, 719, 732, 759, 760, 776, 817, 852, 871, 888, 901, 911, 918, 938, 952, 970, 989, 1007, 1014, 1024, 1037, 1058, 1103, 1115, 1127, 1139, 1150, 1163, 1178, 1190, 1204, 1221, 1229, 1242, 1260, 1271, 1279, 1282, 1284, 1300, 1308, 1316, 1320, 1333, 1356, 1369, 1377, 1379, 1391, 1401, 1407, 1418, 1430, 1447, 1461, 1485, 1490, 1500, 1528, 1557, 1768, 1841, 2674, 2958, 3013, 3020, 3023, 3046, 3046, 3049, 3052, 3061, 3074, 3080, 3104, 3107, 3124, 3299, 3529, 3602
Zero-point energy: 199.5 kcal/mol
Entropy at 298.15 K (vibrations below 60 cm^-1 counted as 60): 621.4 J/(mol K)
Rotational constants (GHz): 0.529, 0.106, 0.097

### CC(=O)N[C@@H]1COC(=O)[C@@H]1OC(C)=O, C8H11NO5

Harmonic vibrations (cm^-1): 26, 33, 57, 64, 81, 94, 103, 121, 194, 204, 237, 299, 312, 380, 450, 459, 510, 537, 585, 604, 631, 633, 692, 733, 781, 869, 912, 930, 986, 1007, 1012, 1027, 1043, 1062, 1072, 1092, 1138, 1179, 1221, 1242, 1251, 1269, 1308, 1316, 1371, 1393, 1405, 1411, 1417, 1480, 1481, 1488, 1494, 1523, 1539, 1748, 1828, 1865, 3060, 3067, 3077, 3086, 3097, 3143, 3143, 3154, 3183, 3185, 3638
Zero-point energy: 123.0 kcal/mol
Entropy at 298.15 K (vibrations below 60 cm^-1 counted as 60): 510.7 J/(mol K)
Rotational constants (GHz): 1.026, 0.464, 0.373

### C=C(C)COC(=O)OCC(=C)C, C9H14O3

Harmonic vibrations (cm^-1): 26, 31, 59, 63, 71, 128, 175, 175, 187, 202, 227, 296, 357, 395, 400, 434, 472, 524, 601, 717, 735, 742, 808, 851, 870, 930, 931, 968, 976, 991, 997, 1020, 1020, 1062, 1065, 1087, 1088, 1152, 1264, 1267, 1302, 1327, 1338, 1398, 1414, 1420, 1426, 1459, 1463, 1486, 1486, 1504, 1504, 1511, 1512, 1714, 1714, 1797, 3036, 3036, 3057, 3058, 3103, 3103, 3118, 3118, 3136, 3136, 3147, 3147, 3237, 3237
Zero-point energy: 137.0 kcal/mol
Entropy at 298.15 K (vibrations below 60 cm^-1 counted as 60): 490.7 J/(mol K)
Rotational constants (GHz): 2.229, 0.346, 0.334